Reaction energies (calculated, gas phase, 298.15 K, machine-learned potential, ±0.03 eV):

reaction: type, ΔH (eV), ΔG (eV)
C=COCN(C)CCl + Cl (hydrogen chloride) → C=COCN(C)C + ClCl (chlorine): reverse of the chlorination of a saturated carbon, 1.380, 1.357
CC(Br)OCN(C)C → C=COCN(C)C + Br (hydrogen bromide): reverse of the addition of hydrogen bromide to the C=C bond, 0.838, 0.379
CC(=O)NCOC1CC=CCC1 → C=COCNC(C)=O + C=CC=C (1,3-butadiene): reverse of the Diels-Alder reaction with 1,3-butadiene, 1.692, 1.066
C=COCNC(=O)CCl + Cl (hydrogen chloride) → C=COCNC(C)=O + ClCl (chlorine): reverse of the chlorination of a saturated carbon, 1.157, 1.104